## Bond lengths and angles of CC(=O)O[C@@H]1C=C[C@H](CCO)C=C1, computed (gas phase, atoms numbered as in the SMILES, hydrogens last)

bond	length (Å)
C1-C2	1.499
C2=O3	1.205
C2-O4	1.347
O4-C5	1.461
C5-C6	1.494
C6=C7	1.333
C7-C8	1.497
C8-C9	1.542
C9-C10	1.521
C10-O11	1.418
C8-C12	1.498
C12=C13	1.333
C13-C5	1.492
C1-H14	1.084
C1-H15	1.087
C1-H16	1.089
C5-H17	1.090
C6-H18	1.082
C7-H19	1.084
C8-H20	1.097
C9-H21	1.092
C9-H22	1.093
C10-H23	1.089
C10-H24	1.094
O11-H25	0.960
C12-H26	1.084
C13-H27	1.082

angle	value (degrees)
C1-C2-O3	125.5
C1-C2-O4	110.9
O3-C2-O4	123.6
C2-O4-C5	115.7
O4-C5-C6	109.6
O4-C5-C13	105.3
C6-C5-C13	113.5
C5-C6-C7	122.8
C6-C7-C8	124.3
C7-C8-C9	111.2
C7-C8-C12	112.1
C9-C8-C12	112.3
C8-C9-C10	114.8
C9-C10-O11	113.5